## Vibrations, calculated (gas phase, harmonic)

### N[C@@H]1CCC(=O)N1, C4H8N2O

Vibrational wavenumbers, cm⁻¹: 111, 150, 306, 350, 477, 494, 523, 570, 627, 669, 825, 833, 882, 933, 1004, 1022, 1094, 1128, 1169, 1234, 1264, 1277, 1314, 1343, 1360, 1421, 1466, 1477, 1503, 1665, 1795, 3034, 3063, 3067, 3134, 3142, 3509, 3602, 3630
Zero-point energy: 80.7 kcal/mol
Entropy at 298.15 K (vibrations below 60 cm^-1 counted as 60): 334.3 J/(mol K)
Rotational constants (GHz): 5.583, 2.103, 1.627

### CC(=O)Nc1ccncc1N(C)[C@@H]1NCN[C@@H]2CCS[C@H]12, C14H21N5OS

Vibrational wavenumbers, cm⁻¹: 20, 32, 51, 62, 81, 89, 96, 114, 121, 160, 186, 205, 210, 220, 257, 271, 315, 326, 340, 355, 389, 403, 414, 501, 521, 539, 551, 587, 598, 614, 616, 657, 673, 678, 709, 731, 751, 777, 788, 817, 856, 866, 870, 877, 906, 947, 953, 964, 967, 976, 1002, 1016, 1022, 1049, 1055, 1060, 1072, 1075, 1115, 1124, 1134, 1157, 1164, 1181, 1196, 1214, 1227, 1243, 1261, 1263, 1269, 1287, 1294, 1310, 1322, 1338, 1347, 1353, 1362, 1372, 1379, 1400, 1404, 1445, 1449, 1474, 1481, 1485, 1490, 1493, 1496, 1501, 1510, 1520, 1526, 1552, 1630, 1639, 1768, 2924, 2989, 3037, 3049, 3050, 3060, 3062, 3071, 3100, 3113, 3122, 3123, 3129, 3152, 3162, 3174, 3177, 3255, 3474, 3513, 3543
Zero-point energy: 222.7 kcal/mol
Entropy at 298.15 K (vibrations below 60 cm^-1 counted as 60): 602.3 J/(mol K)
Rotational constants (GHz): 0.413, 0.227, 0.199

### CC(=O)Nc1ccncc1N(C)[C@@H]1NCN[C@H]2CCS[C@@H]21, C14H21N5OS

Vibrational wavenumbers, cm⁻¹: 16, 25, 42, 62, 64, 77, 90, 109, 123, 157, 179, 197, 214, 229, 254, 279, 309, 333, 346, 365, 397, 418, 448, 468, 494, 514, 526, 547, 577, 591, 612, 634, 676, 696, 711, 732, 764, 774, 786, 830, 846, 864, 867, 877, 888, 941, 948, 976, 985, 992, 998, 1019, 1022, 1041, 1057, 1060, 1076, 1088, 1116, 1138, 1154, 1165, 1178, 1182, 1190, 1202, 1222, 1238, 1245, 1260, 1279, 1292, 1295, 1306, 1317, 1324, 1347, 1349, 1373, 1385, 1401, 1404, 1417, 1447, 1455, 1465, 1474, 1491, 1494, 1494, 1498, 1506, 1509, 1512, 1515, 1556, 1630, 1640, 1762, 2938, 2979, 2992, 2998, 3034, 3048, 3050, 3070, 3099, 3100, 3105, 3125, 3128, 3156, 3160, 3164, 3176, 3256, 3505, 3543, 3552
Zero-point energy: 222.5 kcal/mol
Entropy at 298.15 K (vibrations below 60 cm^-1 counted as 60): 606.1 J/(mol K)
Rotational constants (GHz): 0.370, 0.258, 0.232

### C#Cc1nnnc([C@@H](C)CC(F)F)c1OC, C10H11F2N3O

Vibrational wavenumbers, cm⁻¹: 13, 42, 53, 69, 88, 119, 133, 160, 162, 169, 201, 248, 262, 278, 304, 351, 377, 436, 478, 494, 515, 548, 578, 613, 637, 658, 671, 675, 684, 842, 872, 881, 906, 969, 994, 1012, 1031, 1060, 1096, 1134, 1154, 1168, 1170, 1183, 1220, 1253, 1278, 1310, 1321, 1369, 1387, 1404, 1410, 1424, 1444, 1478, 1480, 1504, 1506, 1510, 1514, 1559, 1585, 2177, 3039, 3039, 3066, 3091, 3108, 3121, 3123, 3124, 3130, 3171, 3457
Zero-point energy: 127.4 kcal/mol
Entropy at 298.15 K (vibrations below 60 cm^-1 counted as 60): 535.4 J/(mol K)
Rotational constants (GHz): 0.843, 0.343, 0.319